**Calculated conformers of O=C(Nc1cnc2c(n1)SCC2)N[C@]12CCCN[C@@H]1CCCO2 (isolated molecules, atoms numbered as in the SMILES, hydrogens last, ±0.4 kJ/mol)**

conformer	shape	relative energy (kJ/mol)
1	O1-C2-N3-C4 -3°; C2-N3-C4-C5 2°; O1-C2-N13-C14 154°; C2-N13-C14-C15 -56°; N13 on C14 axial; O23 on C14 equatorial; C20 on C19 equatorial; N13 on C14 axial; C15 on C14 equatorial; N18 on C19 equatorial; hydrogen bond N3-H···O23 2.01 Å	0.00
2	O1-C2-N3-C4 -4°; C2-N3-C4-C5 0°; O1-C2-N13-C14 154°; C2-N13-C14-C15 -55°; N13 on C14 axial; O23 on C14 equatorial; C20 on C19 equatorial; N13 on C14 axial; C15 on C14 equatorial; N18 on C19 equatorial; hydrogen bond N3-H···O23 2.00 Å	14.24
3	O1-C2-N3-C4 -4°; C2-N3-C4-C5 11°; O1-C2-N13-C14 -12°; C2-N13-C14-C15 -54°; N13 on C14 axial; O23 on C14 equatorial; C20 on C19 equatorial; N13 on C14 axial; C15 on C14 equatorial; N18 on C19 equatorial	18.28
4	O1-C2-N3-C4 -170°; C2-N3-C4-C5 28°; O1-C2-N13-C14 -9°; C2-N13-C14-C15 -52°; N13 on C14 axial; O23 on C14 equatorial; C20 on C19 equatorial; N13 on C14 axial; C15 on C14 equatorial; N18 on C19 equatorial	28.33
5	O1-C2-N3-C4 -1°; C2-N3-C4-C5 -5°; O1-C2-N13-C14 157°; C2-N13-C14-C15 -55°; hydrogen bond N3-H···O23 2.01 Å	29.84